## Electron affinities of radicals (calculated, isolated molecules, 298.15 K, machine-learned potential, ±0.5 kcal/mol)

radical: anion; electron affinity (kcal/mol)
- C=CCCCC[CH]C=O: C=CCCCC[CH-]C=O; 41.5